One bond to hydrogen stretched or pressed: computed positions (Å) and forces (kcal/mol/Å, ±0.2); atoms in the order of the SMILES, hydrogens last

molecule                       bond    relaxed length (Å)  length (Å)  force on H, away from its neighbour (kcal/mol/Å)  energy above the relaxed shape (kcal/mol)
OB(O)[C@@H]1N[C@@H]1Cc1ccccc1  C9–H21  1.082               1.190       -63.7                                             3.8

OB(O)[C@@H]1N[C@@H]1Cc1ccccc1

25
positions, forces
O 1.597 -2.966 0.247 0.1 -0.1 -0.3
B 1.999 -1.673 0.220 0.2 0.1 -0.2
O 2.677 -1.249 -0.882 0.1 -1.0 0.2
C 1.651 -0.744 1.439 0.2 0.3 0.4
N 0.867 -1.440 2.503 -0.1 -0.4 -0.3
C 0.241 -0.361 1.747 -0.6 0.3 -0.1
C -0.915 -0.720 0.845 0.2 0.2 0.0
C -1.078 0.295 -0.255 1.3 -2.9 -0.1
C -0.534 0.069 -1.519 27.2 -50.6 -10.7
C -0.637 1.032 -2.518 1.7 -2.6 -1.9
C -1.288 2.233 -2.266 -0.7 0.8 1.1
C -1.839 2.467 -1.011 -0.3 0.3 0.2
C -1.734 1.503 -0.014 0.1 0.3 -0.5
H 1.175 -3.127 1.100 -0.2 -0.1 0.3
H 2.873 -0.314 -0.860 0.1 0.8 -0.1
H 2.389 -0.027 1.784 0.0 0.0 -0.1
H 1.147 -1.116 3.419 0.1 0.1 0.4
H 0.124 0.586 2.263 0.1 0.0 0.0
H -1.824 -0.772 1.447 -0.2 -0.1 0.1
H -0.746 -1.710 0.423 -0.1 0.1 -0.1
H 0.022 -0.959 -1.745 -29.8 55.0 12.1
H -0.214 0.839 -3.494 0.0 0.1 0.0
H -1.373 2.981 -3.042 0.1 -0.3 -0.2
H -2.355 3.395 -0.809 0.1 -0.2 -0.1
H -2.173 1.686 0.959 0.1 -0.1 -0.1